Electron affinities of radicals (computed, gas phase, 298.15 K, ±0.5 kcal/mol):

radical: anion, electron affinity (kcal/mol)
CC1[CH]C(=O)N(F)CC1: CC1[CH-]C(=O)N(F)CC1, 44.3